Geometry, computed (isolated molecules, Å, at the energy minimum):

33
C14H17NSi
H -1.520 2.014 2.891
C -2.550 1.125 1.217
H -1.011 0.849 -1.740
H -3.110 -1.564 1.223
C -0.679 -2.255 -0.443
H 0.573 -0.741 2.080
H -3.494 1.313 1.737
Si -2.782 -0.479 0.268
H -1.152 -2.956 0.233
C 2.083 0.265 0.937
C 0.854 0.178 1.582
H 1.082 0.209 -2.821
C 0.343 2.423 0.920
C 2.446 1.436 0.283
C 0.581 -0.491 -2.164
C -1.390 1.155 2.229
C -0.036 1.251 1.575
C -1.264 -1.004 -0.662
H -1.423 0.266 2.862
C -0.605 -0.137 -1.545
C 1.572 2.519 0.280
H 2.562 -3.055 -2.570
H 2.751 -0.585 0.936
H 1.850 3.438 -0.219
C 0.510 -2.624 -1.058
H 3.401 1.504 -0.219
N 2.395 -2.067 -2.478
H -3.936 -0.291 -0.641
H 2.609 -1.576 -3.330
C 1.158 -1.741 -1.922
H 0.947 -3.595 -0.860
H -2.433 1.946 0.504
H -0.332 3.271 0.914
SMILES: Nc1ccc([SiH2]CCc2ccccc2)cc1

22
C7H10N2O2Si
H 2.169 2.951 -2.474
N 1.677 2.133 -2.788
H 2.731 1.929 -0.363
O -2.880 0.583 1.224
C 1.255 1.275 -1.780
H 2.043 0.353 1.380
C -1.683 -1.048 2.364
H 0.980 2.350 -3.480
H -2.182 -1.845 2.912
N -2.625 -0.606 1.308
C 0.466 -0.552 0.224
C 1.516 0.351 0.434
H 0.911 -1.753 2.643
C 0.206 0.379 -2.007
C 1.910 1.248 -0.547
H -1.505 -0.192 3.006
Si -0.086 -1.701 1.555
C -0.177 -0.517 -1.023
H -0.995 -1.196 -1.229
O -3.055 -1.472 0.555
H -0.305 0.385 -2.962
H -0.371 -3.053 1.048
SMILES: Nc1ccc([SiH2]C[N+](=O)[O-])cc1

21
C6H12O2Si
H 0.880 -1.074 0.548
C 0.877 0.313 -1.162
C -0.449 -1.915 -0.988
H 1.402 -3.127 -0.745
C 0.981 -2.291 -1.280
H -0.748 2.844 1.508
O 0.195 0.018 2.655
H -2.048 0.038 2.911
C -0.129 1.973 1.292
O -1.877 0.810 2.358
H -0.049 2.905 -1.242
H -0.989 -2.500 -0.260
C 0.675 -1.037 -0.512
H -1.707 1.213 -0.823
H 1.905 0.659 -1.017
Si -0.313 1.621 -0.559
H 0.737 0.221 -2.244
H 0.913 2.211 1.499
H 1.329 -2.175 -2.296
C -0.539 0.843 2.169
H -1.047 -1.551 -1.811
SMILES: O=C(O)C[SiH2]CC1CC1

18
C4H10O3Si
O 0.540 3.106 0.024
H 0.893 -2.972 -0.601
H 0.381 0.445 2.047
H -1.636 2.051 0.119
H -1.983 0.013 1.988
H -1.315 0.763 -1.075
O 0.495 -1.302 -1.663
C -0.427 -1.730 0.557
Si -0.739 -0.004 1.192
C -0.935 1.281 -0.195
H 0.843 -0.401 -1.636
C 0.744 -1.909 -0.410
O 1.262 1.365 -1.166
H 1.668 -1.525 0.030
H -1.335 -2.097 0.071
C 0.379 1.890 -0.521
H -0.270 -2.362 1.438
H 1.437 3.388 -0.199
SMILES: O=C(O)C[SiH2]CCO

23
C8H9NO4Si
O -4.127 1.490 -1.912
H -0.540 2.724 -2.639
O -0.064 -2.465 2.177
H 2.392 -1.622 -0.365
C -0.606 1.911 -1.933
C -0.857 -0.188 -0.107
H 1.561 -3.979 2.610
H 2.667 -0.799 2.673
O 2.032 -3.136 2.578
H -2.981 -0.024 -0.469
C 1.104 -2.196 2.312
C -1.844 1.387 -1.601
Si 1.966 -0.401 0.345
H 1.029 -0.106 2.601
C 0.416 0.310 -0.416
H -0.966 -0.997 0.603
H 1.491 1.774 -1.578
C 1.705 -0.840 2.165
O -2.885 2.868 -3.031
C 0.520 1.365 -1.331
N -3.045 1.959 -2.229
H 3.028 0.618 0.245
C -1.995 0.348 -0.697
SMILES: O=C(O)C[SiH2]c1ccc([N+](=O)[O-])cc1